Reaction thermochemistry, calculated (gas phase, 298.15 K, from a machine-learned potential, ±0.7 kcal/mol)

reaction: reaction enthalpy (kcal/mol), ΔG (kcal/mol)
- O=[N+]([O-])c1cc(C(F)F)oc1F + O ⇌ Fc1ccc(C(F)F)o1 + O[N+](=O)[O-]: 22.6, 21.3
- O=[N+]([O-])COCCc1cccc([N+](=O)[O-])c1 + O ⇌ O=[N+]([O-])COCCc1ccccc1 + O[N+](=O)[O-]: 27.9, 26.4
- ClCNC(Cl)Cc1ccccc1 + Cl ⇌ ClCNCCc1ccccc1 + ClCl: 31.8, 31.1
- C=CCOC(=O)NCC ⇌ C#CCOC(=O)NCC + [H][H]: 42.8, 34.0
- CN(C)C(C[N+](=O)[O-])C(N)=O ⇌ CN(C)C(C#N)C[N+](=O)[O-] + O: 21.7, 9.8
- COC(=O)c1cccc(OC(C)=O)c1OCCl + Cl ⇌ COC(=O)c1cccc(OC(C)=O)c1OC + ClCl: 31.5, 30.3
- CC(F)(F)F + COC(=O)CN ⇌ NCC(=O)OCC(F)(F)F + C: 1.4, 2.8